**Enthalpies of isomers, calculated (gas phase, 298.15 K)**

**C10H7F3N2O2 (±0.03 eV)**

| isomer | ΔH relative to the lowest isomer listed (eV) |
| --- | --- |
| CC(=O)Oc1nc2ccc(C(F)(F)F)cc2[nH]1 | 0.000 |
| COC(=O)c1nc2ccc(C(F)(F)F)cc2[nH]1 | 0.169 |
| COC(=O)c1ccc2nc(C(F)(F)F)[nH]c2c1 | 0.271 |
| CC(=O)Oc1ccc2nc(C(F)(F)F)[nH]c2c1 | 0.327 |
| N#Cc1ccc(OCC(F)(F)F)c(C(N)=O)c1 | 0.787 |
| COc1nccc2ncc(OC(F)(F)F)cc12 | 1.046 |
| COC(=O)c1c(C(F)F)ncc(CF)c1C#N | 1.893 |
| FC(F)(F)Oc1cccc(Cc2ncon2)c1 | 1.948 |

**C10H19F2NO2Si (±0.011 eV)**

| isomer | ΔH relative to the lowest isomer listed (eV) |
| --- | --- |
| C[Si](C)(CC(F)F)[C@H]1C[C@@H](O)[C@H](C=O)CN1 | 0.000 |
| C[Si](C)(CC(F)F)[C@H]1C[C@@H](O)[C@@H](C=O)CN1 | 0.023 |
| C[Si](C)(CC(F)F)[C@H]1C[C@H](O)[C@H](C=O)CN1 | 0.062 |
| C[Si](C)(CC(F)F)[C@H]1C[C@H](O)[C@@H](C=O)CN1 | 0.123 |

**C12H21NO4S (±0.03 eV)**

| isomer | ΔH relative to the lowest isomer listed (eV) |
| --- | --- |
| CC(=O)N[C@]1(C(C)(C)CC(=O)O)CC[C@@H](CO)S1 | 0.000 |
| NS(=O)(=O)[C@H]1CCC[C@H]2CCCC[C@H](C(=O)O)[C@@H]21 | 0.207 |
| COC(=O)C1(C(=O)OC)[C@H](CN)CCC[C@H]1SC | 0.865 |
| CC(=O)N1C[C@H](S(=O)(=O)C2CCCC2)CO[C@@H]1C | 1.275 |
| COC(=O)[C@]12CSC[C@@]1(CCO)[C@H](OC)CCN2 | 1.706 |
| CC(=O)S/C=C/N1C[C@H](O)O[C@H]1OCC(C)(C)C | 1.790 |
| CCO[C@]12CCN[C@]1(OC)S[C@@H](C(=O)OC)CC2 | 1.793 |
| CS(=O)(=O)[C@H]1CCC[C@H]2[C@H](CO/C=N/O)CC[C@@H]21 | 2.937 |

**C7H13ClO (±0.018 eV)**

| isomer | ΔH relative to the lowest isomer listed (eV) |
| --- | --- |
| CCC[C@H](C=O)CCCl | 0.000 |
| CC[C@H](CC=O)CCCl | 0.049 |